Enthalpies of isomers, computed (gas phase, 298.15 K):

C16H23NO (±3 kJ/mol):

isomer: ΔH relative to the lowest isomer listed (kJ/mol)
C=C[C@@H](N/C=C/C(C)(C)C)c1ccc(OC)cc1: 253.6
C=C[C@@H](OC/C=C/c1ccc(N)cc1)C(C)(C)C: 215.4
c1ccc(OC[C@@H]2CCN[C@@H]3CCCC[C@@H]23)cc1: 109.7
c1ccc(CC[C@@H]2CC[C@H]3CCOC[C@@H]3C2)nc1: 96.3
CC(C)(C)[C@@H]1CCN(Cc2ccccc2)C(=O)C1: 37.7
CC(=O)N[C@@H]1CC[C@@H](C)C[C@H]1Cc1ccccc1: 0.0

C13H17N (±1 kJ/mol):

C(/CCc1ccccc1)=N/CC1CC1: 10.8
C(/CCc1ccccc1)=N\CC1CC1: 0.0

C9H14OS (±0.9 kJ/mol):

C=C[C@@H]1CCC(=O)[C@H](SC)C1: 8.6
C=C[C@@H]1CCC(=O)[C@@H](SC)C1: 0.0

C8H10N2O2 (±2 kJ/mol):

Cc1cccc(NC[N+](=O)[O-])c1: 302.7
NCNc1cccc(C(=O)O)c1: 3.1
Nc1cccc(NCC(=O)O)c1: 0.0

C15H25NO3S (±4 kJ/mol):

C[C@@H]1CC[C@@]2(C)S[C@@H](C(C)(C)C)[C@H](C=O)[C@@]2([N+](=O)[O-])C1: 174.9
COC(=O)[C@@H]1C[C@]23SCC[C@@H]2CCCNC[C@@H]3O[C@@H]1C: 0.0

C7H9FO4 (±2 kJ/mol):

O=C(CCF)OC(=O)C[C@@H]1CO1: 123.3
CC(=O)OCC(=O)C(=O)CCF: 50.0
CC(=O)O/C(O)=C/C(=O)CCF: 15.3
O=C(O)CCC(=O)C(=O)CCF: 2.3
CC(=O)CC(=O)OC(=O)CCF: 0.0

C14H20OSi (±1.1 kJ/mol):

C[Si](C)(C)[C@@H]1CC[C@H]1C(=O)c1ccccc1: 0.2
C[Si](C)(C)[C@@H]1CC[C@@H]1C(=O)c1ccccc1: 0.0

C8H8ClN3O2 (±1 kJ/mol):

CCc1nccnc1/C=C(/Cl)[N+](=O)[O-]: 9.6
CCc1nccnc1/C=C(\Cl)[N+](=O)[O-]: 0.0